Computed effects of one substituent (gas phase, 298.15 K, ±0.03 eV):

**Bond dissociation enthalpy**

substituent: molecule; product; bond dissociation enthalpy (eV)
- trimethylsilyl: C=C(C)c1ccc([Si](C)(C)C)cc1; C=C(C)c1[c]cc([Si](C)(C)C)cc1 + [H]; 4.823
- methyl: C=C(C)c1ccc(C)cc1; C=C(C)c1[c]cc(C)cc1 + [H]; 4.842
- mercapto: C=C(C)c1ccc(S)cc1; C=C(C)c1[c]cc(S)cc1 + [H]; 4.848
- H: C=C(C)c1ccccc1; C=C(C)c1[c]cccc1 + [H]; 4.824
- dimethylamino: C=C(C)c1ccc(N(C)C)cc1; C=C(C)c1[c]cc(N(C)C)cc1 + [H]; 4.821
- carbamoyl: C=C(C)c1ccc(C(N)=O)cc1; C=C(C)c1[c]cc(C(N)=O)cc1 + [H]; 4.852
- acetamido: C=C(C)c1ccc(NC(C)=O)cc1; C=C(C)c1[c]cc(NC(C)=O)cc1 + [H]; 4.847

**Oxime formation with NO**

substituent: molecule; product; reaction enthalpy (eV)
- chloro: O=C(CCl)c1cccc(Br)c1; ON=C(CCl)c1cccc(Br)c1 + O; -0.492
- fluoro: O=C(CF)c1cccc(Br)c1; ON=C(CF)c1cccc(Br)c1 + O; -0.477
- isopropyl: CC(C)CC(=O)c1cccc(Br)c1; CC(C)CC(=NO)c1cccc(Br)c1 + O; -0.452
- methyl: CCC(=O)c1cccc(Br)c1; CCC(=NO)c1cccc(Br)c1 + O; -0.421
- dimethylamino: CN(C)CC(=O)c1cccc(Br)c1; CN(C)CC(=NO)c1cccc(Br)c1 + O; -0.466
- cyclopropyl: O=C(CC1CC1)c1cccc(Br)c1; ON=C(CC1CC1)c1cccc(Br)c1 + O; -0.451
- hydroxy: O=C(CO)c1cccc(Br)c1; OCC(=NO)c1cccc(Br)c1 + O; -0.335
- trifluoromethyl: O=C(CC(F)(F)F)c1cccc(Br)c1; ON=C(CC(F)(F)F)c1cccc(Br)c1 + O; -0.499